**Calculated isomers (gas phase, 298.15 K)**

**C5H5ClN4O (±2 kJ/mol)**

| isomer | relative enthalpy (kJ/mol) |
| --- | --- |
| CC(=O)Nc1ncnc(Cl)n1 | 0 |
| CC(=O)Nc1nncc(Cl)n1 | 124 |
| CC(=O)Nc1ncnnc1Cl | 130 |
| CC(=O)Nc1nnncc1Cl | 207 |
| Cc1cnnnc1/C(Cl)=N/O | 408 |

**C5H8N6O3 (±1 kJ/mol)**

| isomer | relative enthalpy (kJ/mol) |
| --- | --- |
| O=CN[C@H](/C=N/O)c1n[nH]c(NO)n1 | 0 |
| O=CN[C@H](/C=N\O)c1n[nH]c(NO)n1 | 4 |

**C2H3N3O4 (±0.8 kJ/mol)**

| isomer | relative enthalpy (kJ/mol) |
| --- | --- |
| O=[N+]([O-])/C=N\C[N+](=O)[O-] | 0 |
| O=[N+]([O-])/C=N/C[N+](=O)[O-] | 8 |

**C7H15N4OP (±2 kJ/mol)**

| isomer | relative enthalpy (kJ/mol) |
| --- | --- |
| CN(C)c1nc(CO)nn1P(C)C | 0 |
| CN(C)c1ncoc1[P@](C)CNN | 167 |